**Calculated conformers (gas phase, atoms numbered as in the SMILES, hydrogens last, from a machine-learned potential, ±0.004 eV)**

CS(=O)(=O)[C@H]1[C@H](CC[C@H]2CCC[C@H](N)C2)CCO[C@@H]1S(C)(=O)=O:

conformer	shape	energy above the lowest (eV)
1	C1-S2-C5-C6 137°; C5-C6-C7-C8 173°; C6-C7-C8-C9 -64°; C7-C8-C9-C10 94°; C12-C13-N14-H41 -180°	0.000
2	C1-S2-C5-C6 170°; C5-C6-C7-C8 -68°; C6-C7-C8-C9 -72°; C7-C8-C9-C10 178°; C12-C13-N14-H41 -50°	0.071
3	C1-S2-C5-C6 156°; C5-C6-C7-C8 160°; C6-C7-C8-C9 176°; C7-C8-C9-C10 58°; C12-C13-N14-H41 52°	0.077
4	C1-S2-C5-C6 -62°; C5-C6-C7-C8 176°; C6-C7-C8-C9 -169°; C7-C8-C9-C10 168°; C12-C13-N14-H41 176°	0.090
5	C1-S2-C5-C6 -64°; C5-C6-C7-C8 87°; C6-C7-C8-C9 -66°; C7-C8-C9-C10 175°; C12-C13-N14-H41 52°; hydrogen bond N14-H···O22 2.18 Å	0.157

CS(=O)(=O)[C@H]1[C@@H](CC[C@H]2CCC[C@H](N)C2)CCO[C@H]1S(C)(=O)=O:

conformer	shape	energy above the lowest (eV)
1	C1-S2-C5-C6 121°; C5-C6-C7-C8 -159°; C6-C7-C8-C9 -176°; C7-C8-C9-C10 172°; C12-C13-N14-H41 179°; S2 on C5 axial; C7 on C6 equatorial; S20 on C19 equatorial; C8 on C9 axial; N14 on C13 equatorial	0.000
2	C1-S2-C5-C6 -90°; C5-C6-C7-C8 -48°; C6-C7-C8-C9 -50°; C7-C8-C9-C10 -179°; C12-C13-N14-H41 -48°; S2 on C5 axial; C7 on C6 equatorial; S20 on C19 equatorial; C8 on C9 equatorial; N14 on C13 axial	0.046
3	C1-S2-C5-C6 123°; C5-C6-C7-C8 -152°; C6-C7-C8-C9 -173°; C7-C8-C9-C10 -55°; C12-C13-N14-H41 62°; S2 on C5 axial; C7 on C6 equatorial; S20 on C19 equatorial; C8 on C9 axial; N14 on C13 equatorial	0.122
4	C1-S2-C5-C6 127°; C5-C6-C7-C8 -51°; C6-C7-C8-C9 -179°; C7-C8-C9-C10 -68°; C12-C13-N14-H41 -62°; S2 on C5 axial; C7 on C6 equatorial; S20 on C19 equatorial; C8 on C9 axial; N14 on C13 equatorial	0.127
5	C1-S2-C5-C6 -91°; C5-C6-C7-C8 -90°; C6-C7-C8-C9 59°; C7-C8-C9-C10 61°; C12-C13-N14-H41 56°; S2 on C5 axial; C7 on C6 equatorial; S20 on C19 equatorial; C8 on C9 equatorial; N14 on C13 axial	0.169

CS(=O)(=O)[C@H]1OCC[C@H](CN)[C@H]1B(O)O:

conformer	shape	energy above the lowest (eV)
1	C1-S2-C5-O6 54°; C8-C9-C10-N11 64°; C9-C10-N11-H27 69°; C9-C12-B13-O14 -160°; C12-B13-O14-H30 -174°; S2 on C5 axial; C10 on C9 equatorial; B13 on C12 equatorial	0.000
2	C1-S2-C5-O6 55°; C8-C9-C10-N11 63°; C9-C10-N11-H27 58°; C9-C12-B13-O14 14°; C12-B13-O14-H30 174°; S2 on C5 axial; C10 on C9 equatorial; B13 on C12 equatorial	0.011
3	C1-S2-C5-O6 57°; C8-C9-C10-N11 57°; C9-C10-N11-H27 -79°; C9-C12-B13-O14 12°; C12-B13-O14-H30 174°; S2 on C5 axial; C10 on C9 equatorial; B13 on C12 equatorial	0.032
4	C1-S2-C5-O6 -83°; C8-C9-C10-N11 65°; C9-C10-N11-H27 -169°; C9-C12-B13-O14 -150°; C12-B13-O14-H30 -172°; S2 on C5 axial; C10 on C9 equatorial; B13 on C12 equatorial	0.184
5	C1-S2-C5-O6 -83°; C8-C9-C10-N11 -65°; C9-C10-N11-H27 -81°; C9-C12-B13-O14 26°; C12-B13-O14-H30 176°; S2 on C5 axial; C10 on C9 equatorial; B13 on C12 equatorial	0.216

CS(=O)(=O)[C@H]1OCC[C@H](CN)[C@@H]1B(O)O:

conformer	shape	energy above the lowest (eV)
1	C1-S2-C5-O6 62°; C8-C9-C10-N11 -67°; C9-C10-N11-H27 178°; C9-C12-B13-O14 93°; C12-B13-O14-H30 11°	0.000
2	C1-S2-C5-O6 -45°; C8-C9-C10-N11 -68°; C9-C10-N11-H27 160°; C9-C12-B13-O14 -80°; C12-B13-O14-H30 -173°; S2 on C5 equatorial; C10 on C9 axial; B13 on C12 equatorial; hydrogen bond N11-H···O14 2.26 Å	0.019
3	C1-S2-C5-O6 59°; C8-C9-C10-N11 161°; C9-C10-N11-H27 -73°; C9-C12-B13-O14 -90°; C12-B13-O14-H30 -175°; S2 on C5 equatorial; C10 on C9 axial; B13 on C12 equatorial	0.042

CS(=O)(=O)[C@H]1OCC[C@@H](CN)[C@H]1B(O)O:

conformer	shape	energy above the lowest (eV)
1	C1-S2-C5-O6 53°; C8-C9-C10-N11 179°; C9-C10-N11-H27 -81°; C9-C12-B13-O14 -92°; C12-B13-O14-H30 179°; S2 on C5 equatorial; C10 on C9 equatorial; B13 on C12 axial; hydrogen bond O15-H···O6 2.16 Å	0.000
2	C1-S2-C5-O6 52°; C8-C9-C10-N11 177°; C9-C10-N11-H27 -68°; C9-C12-B13-O14 -92°; C12-B13-O14-H30 178°; S2 on C5 equatorial; C10 on C9 equatorial; B13 on C12 axial; hydrogen bond O15-H···O6 2.17 Å	0.016
3	C1-S2-C5-O6 -33°; C8-C9-C10-N11 -179°; C9-C10-N11-H27 -77°; C9-C12-B13-O14 -164°; C12-B13-O14-H30 -5°; S2 on C5 equatorial; C10 on C9 equatorial; B13 on C12 axial; hydrogen bond O14-H···O4 1.90 Å	0.051
4	C1-S2-C5-O6 49°; C8-C9-C10-N11 56°; C9-C10-N11-H27 -154°; C9-C12-B13-O14 79°; C12-B13-O14-H30 12°; S2 on C5 equatorial; C10 on C9 equatorial; B13 on C12 axial; hydrogen bond N11-H···O15 2.25 Å; hydrogen bond O14-H···O6 2.08 Å	0.075
5	C1-S2-C5-O6 -170°; C8-C9-C10-N11 63°; C9-C10-N11-H27 -84°; C9-C12-B13-O14 -115°; C12-B13-O14-H30 -174°; S2 on C5 equatorial; C10 on C9 equatorial; B13 on C12 axial; hydrogen bond O15-H···O6 2.22 Å	0.200

CS(=O)(=O)[C@H]1OCC[C@@H](CN)[C@@H]1B(O)O:

conformer	shape	energy above the lowest (eV)
1	C1-S2-C5-O6 61°; C8-C9-C10-N11 83°; C9-C10-N11-H27 -58°; C9-C12-B13-O14 86°; C12-B13-O14-H30 -4°; S2 on C5 equatorial; C10 on C9 equatorial; B13 on C12 equatorial; hydrogen bond O14-H···N11 2.17 Å	0.000
2	C1-S2-C5-O6 -67°; C8-C9-C10-N11 -179°; C9-C10-N11-H27 71°; C9-C12-B13-O14 127°; C12-B13-O14-H30 173°; S2 on C5 equatorial; C10 on C9 equatorial; B13 on C12 equatorial	0.117
3	C1-S2-C5-O6 59°; C8-C9-C10-N11 67°; C9-C10-N11-H27 78°; C9-C12-B13-O14 -66°; C12-B13-O14-H30 -177°; S2 on C5 equatorial; C10 on C9 equatorial; B13 on C12 equatorial	0.148
4	C1-S2-C5-O6 31°; C8-C9-C10-N11 -63°; C9-C10-N11-H27 -75°; C9-C12-B13-O14 144°; C12-B13-O14-H30 12°; S2 on C5 equatorial; C10 on C9 equatorial; B13 on C12 equatorial; hydrogen bond O14-H···O4 2.22 Å	0.190